Conformers, computed (isolated molecules, atoms numbered as in the SMILES, hydrogens last, ±0.1 kcal/mol)

**O=C1N[C@@H](CF)[C@@H]1C1CC1**

{"conformer": "1", "shape": "N3-C4-C5-F6 -69°; C4-C7-C8-C9 -142°", "relative_energy_kcal_per_mol": 0.00}
{"conformer": "2", "shape": "N3-C4-C5-F6 -69°; C4-C7-C8-C9 166°", "relative_energy_kcal_per_mol": 0.84}
{"conformer": "3", "shape": "N3-C4-C5-F6 -69°; C4-C7-C8-C9 -31°", "relative_energy_kcal_per_mol": 1.21}
{"conformer": "4", "shape": "N3-C4-C5-F6 172°; C4-C7-C8-C9 163°", "relative_energy_kcal_per_mol": 1.67}

**O=C1N[C@@H](CF)[C@H]1C1CC1**

{"conformer": "1", "shape": "N3-C4-C5-F6 -71°; C4-C7-C8-C9 147°", "relative_energy_kcal_per_mol": 0.00}
{"conformer": "2", "shape": "N3-C4-C5-F6 -70°; C4-C7-C8-C9 -89°", "relative_energy_kcal_per_mol": 0.97}
{"conformer": "3", "shape": "N3-C4-C5-F6 46°; C4-C7-C8-C9 -89°", "relative_energy_kcal_per_mol": 2.10}
{"conformer": "4", "shape": "N3-C4-C5-F6 41°; C4-C7-C8-C9 150°", "relative_energy_kcal_per_mol": 2.64}

**C=C[C@@H](CC)c1ncc(N)cc1C(=O)O**

{"conformer": "1", "shape": "C1-C2-C3-C4 121°; C2-C3-C4-C5 -179°; C2-C3-C6-N7 -74°; C8-C9-N10-H26 -156°; C11-C12-C13-O14 158°", "relative_energy_kcal_per_mol": 0.00}
{"conformer": "2", "shape": "C1-C2-C3-C4 117°; C2-C3-C4-C5 -66°; C2-C3-C6-N7 -38°; C8-C9-N10-H26 -25°; C11-C12-C13-O14 -158°", "relative_energy_kcal_per_mol": 0.06}
{"conformer": "3", "shape": "C1-C2-C3-C4 -10°; C2-C3-C4-C5 -174°; C2-C3-C6-N7 -86°; C8-C9-N10-H26 26°; C11-C12-C13-O14 156°", "relative_energy_kcal_per_mol": 0.73}
{"conformer": "4", "shape": "C1-C2-C3-C4 109°; C2-C3-C4-C5 61°; C2-C3-C6-N7 -34°; C8-C9-N10-H26 -26°; C11-C12-C13-O14 -163°", "relative_energy_kcal_per_mol": 1.36}
{"conformer": "5", "shape": "C1-C2-C3-C4 114°; C2-C3-C4-C5 -69°; C2-C3-C6-N7 -102°; C8-C9-N10-H26 25°; C11-C12-C13-O14 28°", "relative_energy_kcal_per_mol": 1.51}

**CO[C@@H]1C[C@@H]1OC(F)(F)F**

{"conformer": "1", "shape": "C1-O2-C3-C4 151°; C4-C5-O6-C7 82°; C5-O6-C7-F8 55°", "relative_energy_kcal_per_mol": 0.00}
{"conformer": "2", "shape": "C1-O2-C3-C4 -80°; C4-C5-O6-C7 -163°; C5-O6-C7-F8 177°", "relative_energy_kcal_per_mol": 0.94}
{"conformer": "3", "shape": "C1-O2-C3-C4 161°; C4-C5-O6-C7 176°; C5-O6-C7-F8 56°", "relative_energy_kcal_per_mol": 1.11}
{"conformer": "4", "shape": "C1-O2-C3-C4 -80°; C4-C5-O6-C7 85°; C5-O6-C7-F8 176°", "relative_energy_kcal_per_mol": 1.27}

17
CO[C@@H]1C[C@@H]1OC(F)(F)F conformer 1, 0.00 kcal/mol
C -0.620 0.636 2.295
O -1.345 0.185 1.161
C -0.970 0.863 0.018
C -1.115 0.110 -1.263
C 0.256 0.416 -0.726
O 0.988 -0.620 -0.108
C 1.645 -1.433 -0.949
F 2.468 -0.764 -1.765
F 0.830 -2.147 -1.728
F 2.366 -2.271 -0.226
H -1.000 0.086 3.149
H 0.446 0.438 2.176
H -0.775 1.706 2.454
H -1.165 1.931 0.029
H -1.443 -0.911 -1.148
H -1.442 0.623 -2.153
H 0.876 1.151 -1.216

17
CO[C@@H]1C[C@@H]1OC(F)(F)F conformer 2, 0.94 kcal/mol
C 1.395 -1.371 -1.576
O 0.877 -0.249 -0.887
C 0.531 -0.564 0.412
C -0.795 -1.249 0.649
C -0.614 0.189 1.008
O -1.323 1.094 0.193
C -0.895 2.365 0.272
F -1.598 3.086 -0.581
F 0.397 2.503 -0.011
F -1.075 2.877 1.499
H 2.315 -1.729 -1.108
H 1.608 -1.048 -2.590
H 0.667 -2.186 -1.597
H 1.361 -0.804 1.069
H -0.902 -1.972 1.443
H -1.381 -1.421 -0.242
H -0.569 0.479 2.047

17
CO[C@@H]1C[C@@H]1OC(F)(F)F conformer 3, 1.11 kcal/mol
C 1.974 0.492 -0.969
O 0.944 -0.407 -1.347
C 0.465 -1.129 -0.271
C -0.876 -1.759 -0.470
C -0.737 -0.625 0.490
O -1.337 0.584 0.066
C -1.293 1.577 0.960
F -0.048 1.863 1.366
F -1.991 1.298 2.068
F -1.809 2.657 0.407
H 2.283 1.010 -1.871
H 1.619 1.214 -0.234
H 2.827 -0.052 -0.555
H 1.218 -1.662 0.302
H -1.350 -1.504 -1.407
H -1.073 -2.748 -0.087
H -0.818 -0.808 1.551

17
CO[C@@H]1C[C@@H]1OC(F)(F)F conformer 4, 1.27 kcal/mol
C 0.790 2.483 0.733
O 0.981 1.082 0.748
C 0.804 0.534 -0.507
C -0.602 0.284 -0.996
C 0.281 -0.856 -0.571
O 0.040 -1.473 0.671
C -0.890 -2.439 0.647
F -0.944 -2.986 1.846
F -0.607 -3.399 -0.243
F -2.108 -1.983 0.339
H 1.476 2.966 0.032
H 0.992 2.839 1.738
H -0.236 2.735 0.454
H 1.561 0.805 -1.237
H -0.840 0.390 -2.043
H -1.382 0.545 -0.297
H 0.686 -1.526 -1.315

**CO[C@@H]1C[C@H]1OC(F)(F)F**

{"conformer": "1", "shape": "C1-O2-C3-C4 154°; C4-C5-O6-C7 154°; C5-O6-C7-F8 56°", "relative_energy_kcal_per_mol": 0.00}
{"conformer": "2", "shape": "C1-O2-C3-C4 153°; C4-C5-O6-C7 -84°; C5-O6-C7-F8 -176°", "relative_energy_kcal_per_mol": 0.50}
{"conformer": "3", "shape": "C1-O2-C3-C4 -81°; C4-C5-O6-C7 -84°; C5-O6-C7-F8 -55°", "relative_energy_kcal_per_mol": 0.78}

17
CO[C@@H]1C[C@H]1OC(F)(F)F conformer 1, 0.00 kcal/mol
C 1.732 1.476 -0.393
O 1.862 0.276 0.351
C 0.638 -0.154 0.831
C 0.488 -1.619 1.078
C -0.220 -0.985 -0.074
O -1.629 -0.914 0.053
C -2.205 0.083 -0.636
F -1.916 0.036 -1.941
F -1.831 1.294 -0.207
F -3.512 -0.020 -0.493
H 1.096 1.325 -1.269
H 2.729 1.763 -0.708
H 1.300 2.269 0.222
H 0.124 0.527 1.501
H 1.330 -2.250 0.840
H -0.116 -1.918 1.920
H 0.129 -1.190 -1.076

17
CO[C@@H]1C[C@H]1OC(F)(F)F conformer 2, 0.50 kcal/mol
C -1.316 -0.080 2.406
O -1.657 -0.624 1.143
C -1.072 0.090 0.111
C -0.801 -0.652 -1.156
C 0.334 -0.233 -0.262
O 1.129 0.875 -0.635
C 2.121 0.600 -1.498
F 2.821 1.705 -1.680
F 1.676 0.186 -2.687
F 2.942 -0.351 -1.042
H -0.236 -0.112 2.567
H -1.815 -0.685 3.156
H -1.655 0.955 2.490
H -1.360 1.133 0.032
H -1.038 -1.704 -1.170
H -0.928 -0.117 -2.083
H 0.857 -0.987 0.308

17
CO[C@@H]1C[C@H]1OC(F)(F)F conformer 3, 0.78 kcal/mol
C -1.934 0.505 2.186
O -1.677 -0.208 0.991
C -0.322 -0.252 0.710
C 0.337 0.934 0.049
C 0.038 -0.324 -0.719
O 1.097 -1.207 -1.028
C 1.784 -0.897 -2.139
F 0.996 -0.790 -3.213
F 2.448 0.258 -2.034
F 2.662 -1.858 -2.358
H -3.009 0.494 2.338
H -1.586 1.538 2.108
H -1.443 0.029 3.039
H 0.286 -0.830 1.398
H -0.280 1.790 -0.180
H 1.367 1.135 0.295
H -0.764 -0.318 -1.441

**CC#C/C=N/C(=O)CC(F)(F)F**

{"conformer": "1", "shape": "C4-N5-C6-O7 39°; N5-C6-C8-C9 176°; C6-C8-C9-F10 62°", "relative_energy_kcal_per_mol": 0.00}
{"conformer": "2", "shape": "C4-N5-C6-O7 52°; N5-C6-C8-C9 70°; C6-C8-C9-F10 52°", "relative_energy_kcal_per_mol": 0.10}
{"conformer": "3", "shape": "C4-N5-C6-O7 -50°; N5-C6-C8-C9 -77°; C6-C8-C9-F10 66°", "relative_energy_kcal_per_mol": 0.12}
{"conformer": "4", "shape": "C4-N5-C6-O7 0°; N5-C6-C8-C9 -178°; C6-C8-C9-F10 -62°", "relative_energy_kcal_per_mol": 0.64}

18
CC#C/C=N/C(=O)CC(F)(F)F conformer 1, 0.00 kcal/mol
C 0.133 2.396 4.132
C 0.285 1.809 2.809
C 0.400 1.301 1.718
C 0.573 0.767 0.412
N 0.146 -0.399 0.098
C 0.448 -0.798 -1.231
O 1.490 -0.561 -1.786
C -0.675 -1.616 -1.822
C -0.476 -1.992 -3.266
F 0.596 -2.759 -3.449
F -1.539 -2.685 -3.703
F -0.356 -0.920 -4.051
H -0.520 3.266 4.086
H 1.099 2.716 4.517
H -0.296 1.676 4.825
H 1.087 1.391 -0.320
H -0.786 -2.528 -1.236
H -1.610 -1.064 -1.731

18
CC#C/C=N/C(=O)CC(F)(F)F conformer 2, 0.10 kcal/mol
C -0.364 -1.653 -4.094
C -0.288 -1.399 -2.662
C -0.200 -1.179 -1.477
C -0.159 -0.958 -0.072
N 0.755 -0.249 0.472
C 0.718 -0.171 1.877
O 0.660 -1.138 2.596
C 0.859 1.235 2.424
C -0.353 2.088 2.146
F -1.478 1.480 2.542
F -0.495 2.373 0.849
F -0.272 3.249 2.803
H -1.347 -2.030 -4.367
H -0.172 -0.739 -4.652
H 0.382 -2.391 -4.383
H -0.948 -1.417 0.526
H 0.983 1.173 3.501
H 1.719 1.725 1.973

18
CC#C/C=N/C(=O)CC(F)(F)F conformer 3, 0.12 kcal/mol
C -4.217 -0.613 1.315
C -2.775 -0.472 1.168
C -1.582 -0.334 1.038
C -0.168 -0.234 0.921
N 0.391 0.748 0.320
C 1.799 0.763 0.345
O 2.448 0.634 1.354
C 2.437 1.054 -0.998
C 2.410 -0.144 -1.914
F 1.168 -0.488 -2.266
F 3.089 0.107 -3.037
F 2.968 -1.215 -1.338
H -4.731 0.252 0.902
H -4.564 -1.504 0.796
H -4.482 -0.706 2.366
H 0.426 -1.035 1.363
H 3.476 1.325 -0.836
H 1.907 1.861 -1.498

18
CC#C/C=N/C(=O)CC(F)(F)F conformer 4, 0.64 kcal/mol
C 1.011 4.326 -1.819
C 0.952 3.027 -1.165
C 0.871 1.947 -0.628
C 0.850 0.696 0.044
N -0.149 -0.104 -0.059
C 0.007 -1.314 0.700
O 0.960 -1.593 1.379
C -1.201 -2.198 0.525
C -1.165 -3.472 1.325
F -0.141 -4.254 0.985
F -1.091 -3.241 2.636
F -2.288 -4.175 1.110
H 0.379 5.037 -1.290
H 0.655 4.252 -2.844
H 2.029 4.709 -1.828
H 1.713 0.435 0.657
H -2.090 -1.632 0.802
H -1.303 -2.445 -0.531